Computed conformers (isolated molecules, atoms numbered as in the SMILES, hydrogens last, ±0.004 eV)

NCc1ccc(NC[C@@H]2CCCCSC2)cc1S:

conformer  shape                                                                                        ΔE (eV)
1          H19-N1-C2-C3 59°; N1-C2-C3-C4 -115°; C5-C6-N7-C8 -13°; C6-N7-C8-C9 87°; N7-C8-C9-C10 -162°   0.000
2          H19-N1-C2-C3 -59°; N1-C2-C3-C4 114°; C5-C6-N7-C8 158°; C6-N7-C8-C9 -61°; N7-C8-C9-C10 -57°   0.056
3          H19-N1-C2-C3 -57°; N1-C2-C3-C4 107°; C5-C6-N7-C8 24°; C6-N7-C8-C9 62°; N7-C8-C9-C10 -176°    0.089
4          H19-N1-C2-C3 -59°; N1-C2-C3-C4 114°; C5-C6-N7-C8 -17°; C6-N7-C8-C9 -177°; N7-C8-C9-C10 -61°  0.111
5          H19-N1-C2-C3 -177°; N1-C2-C3-C4 115°; C5-C6-N7-C8 8°; C6-N7-C8-C9 -83°; N7-C8-C9-C10 -56°    0.120

NCc1ccc(NO)o1:

conformer  shape                                                                     ΔE (eV)
1          H10-N1-C2-C3 56°; N1-C2-C3-C4 -110°; C5-C6-N7-O8 107°; C6-N7-O8-H17 119°  0.000
2          H10-N1-C2-C3 61°; N1-C2-C3-C4 115°; C5-C6-N7-O8 23°; C6-N7-O8-H17 -122°   0.042
3          H10-N1-C2-C3 61°; N1-C2-C3-C4 112°; C5-C6-N7-O8 -22°; C6-N7-O8-H17 121°   0.045
4          H10-N1-C2-C3 -68°; N1-C2-C3-C4 -16°; C5-C6-N7-O8 -20°; C6-N7-O8-H17 121°  0.097
5          H10-N1-C2-C3 174°; N1-C2-C3-C4 112°; C5-C6-N7-O8 19°; C6-N7-O8-H17 -119°  0.101

17
NCc1ccc(NO)o1 conformer 1, 0.000 eV
N 2.40 1.47 -0.43
C 2.21 0.06 -0.08
C 0.82 -0.31 0.31
C 0.24 -0.68 1.48
C -1.16 -0.82 1.21
C -1.32 -0.54 -0.11
N -2.40 -0.59 -0.97
O -2.84 0.75 -1.28
O -0.12 -0.24 -0.68
H 2.09 2.05 0.34
H 1.81 1.70 -1.22
H 2.53 -0.54 -0.93
H 2.86 -0.19 0.75
H 0.75 -0.82 2.42
H -1.94 -1.07 1.90
H -3.19 -1.01 -0.48
H -2.73 0.79 -2.23

17
NCc1ccc(NO)o1 conformer 2, 0.042 eV
N 1.90 -1.46 1.84
C 0.91 -1.92 0.86
C 0.34 -0.86 -0.02
C 0.39 -0.60 -1.34
C -0.37 0.61 -1.57
C -0.81 0.98 -0.35
N -1.51 2.08 0.14
O -2.25 2.66 -0.93
O -0.40 0.12 0.62
H 1.47 -0.80 2.47
H 2.64 -0.97 1.37
H 0.11 -2.42 1.40
H 1.37 -2.66 0.22
H 0.89 -1.20 -2.08
H -0.57 1.11 -2.50
H -2.20 1.77 0.82
H -1.92 3.56 -0.95

17
NCc1ccc(NO)o1 conformer 3, 0.045 eV
N 2.64 -0.30 1.39
C 2.19 0.61 0.34
C 0.73 0.59 0.06
C -0.28 1.48 0.23
C -1.50 0.83 -0.20
C -1.11 -0.40 -0.59
N -1.78 -1.49 -1.18
O -3.17 -1.36 -0.91
O 0.22 -0.59 -0.45
H 2.43 -1.26 1.13
H 2.13 -0.12 2.24
H 2.74 0.36 -0.57
H 2.46 1.62 0.61
H -0.17 2.47 0.62
H -2.50 1.22 -0.20
H -1.48 -2.35 -0.73
H -3.55 -1.33 -1.79

17
NCc1ccc(NO)o1 conformer 4, 0.097 eV
N -1.00 2.14 1.98
C -1.45 1.40 0.81
C -0.34 0.55 0.31
C 0.99 0.53 0.51
C 1.52 -0.54 -0.29
C 0.45 -1.08 -0.91
N 0.25 -2.18 -1.76
O 1.51 -2.54 -2.33
O -0.70 -0.45 -0.57
H -0.83 1.51 2.75
H -1.71 2.79 2.28
H -1.75 2.12 0.05
H -2.32 0.76 1.00
H 1.54 1.21 1.14
H 2.54 -0.86 -0.40
H -0.34 -1.91 -2.54
H 1.62 -3.45 -2.03

NCc1ccc(O)c2c1CCN2:

conformer  shape                                                    ΔE (eV)
1          H13-N1-C2-C3 -177°; N1-C2-C3-C4 112°; C5-C6-O7-H19 0°    0.000
2          H13-N1-C2-C3 61°; N1-C2-C3-C4 105°; C5-C6-O7-H19 0°      0.009
3          H13-N1-C2-C3 -179°; N1-C2-C3-C4 115°; C5-C6-O7-H19 167°  0.013
4          H13-N1-C2-C3 -176°; N1-C2-C3-C4 20°; C5-C6-O7-H19 -1°    0.038
5          H13-N1-C2-C3 -60°; N1-C2-C3-C4 -104°; C5-C6-O7-H19 153°  0.046